**Calculated conformers (isolated molecules, atoms numbered as in the SMILES, hydrogens last, from a machine-learned potential, ±0.1 kcal/mol)**

**C[C@H]1[C@H](CO)C[C@@H](/N=N/c2coc3c2CCN3)[C@H]2CC[C@@H](S)[C@@H]12**

conformer	shape	relative energy (kcal/mol)
1	C2-C3-C4-O5 -178°; C3-C4-O5-H31 -174°; C6-C7-N8-N9 -109°; N8-N9-C10-C11 176°; C20-C21-S22-H47 70°	0.00
2	C2-C3-C4-O5 61°; C3-C4-O5-H31 -180°; C6-C7-N8-N9 -119°; N8-N9-C10-C11 -179°; C20-C21-S22-H47 -171°; C1 on C2 axial; C4 on C3 axial; N8 on C7 equatorial; C19 on C18 axial; C21 on C23 equatorial	1.38
3	C2-C3-C4-O5 62°; C3-C4-O5-H31 -177°; C6-C7-N8-N9 -118°; N8-N9-C10-C11 -179°; C20-C21-S22-H47 63°; C1 on C2 axial; C4 on C3 axial; N8 on C7 equatorial; C19 on C18 axial; C21 on C23 equatorial	1.87
4	C2-C3-C4-O5 165°; C3-C4-O5-H31 64°; C6-C7-N8-N9 -119°; N8-N9-C10-C11 -179°; C20-C21-S22-H47 -176°	2.61
5	C2-C3-C4-O5 -66°; C3-C4-O5-H31 -178°; C6-C7-N8-N9 -114°; N8-N9-C10-C11 -179°; C20-C21-S22-H47 60°; C1 on C2 axial; C4 on C3 axial; N8 on C7 equatorial; C19 on C18 axial; C21 on C23 equatorial	3.48

**CCc1cc(NC(C)=O)ccc1C(C)(C)C**

conformer	shape	relative energy (kcal/mol)
1	C1-C2-C3-C4 72°; C4-C5-N6-C7 -7°; C5-N6-C7-C8 -179°; C11-C12-C13-C14 -5°	0.00
2	C1-C2-C3-C4 -74°; C4-C5-N6-C7 -174°; C5-N6-C7-C8 176°; C11-C12-C13-C14 -113°	0.30
3	C1-C2-C3-C4 -74°; C4-C5-N6-C7 177°; C5-N6-C7-C8 -177°; C11-C12-C13-C14 -114°	0.31
4	C1-C2-C3-C4 -25°; C4-C5-N6-C7 177°; C5-N6-C7-C8 -177°; C11-C12-C13-C14 -127°	1.74